Enthalpies of isomers, calculated (isolated molecules, 298.15 K, ±1.1 kJ/mol)

**C7H10F2O2**

isomer,ΔH relative to the lowest isomer listed (kJ/mol)
CO[C@H]1CC[C@@H](C(F)F)C1=O,1.3
CO[C@H]1CC[C@H](C(F)F)C1=O,0.0

**C12H12BrNO**

isomer,ΔH relative to the lowest isomer listed (kJ/mol)
N#Cc1ccc(CC[C@H](Br)[C@H]2CO2)cc1,0.0
N#Cc1ccc(CC[C@H](Br)[C@@H]2CO2)cc1,4.6

**C12H17F3NOP**

isomer,ΔH relative to the lowest isomer listed (kJ/mol)
CC(C)c1ccc([P@](C)[C@H](NO)C(F)(F)F)cc1,5.4
CC(C)c1ccc([P@](C)[C@@H](NO)C(F)(F)F)cc1,0.0

**C17H22N4O**

isomer,ΔH relative to the lowest isomer listed (kJ/mol)
C[C@H]([C@H]1CCOc2nn[nH]c2CC1)[C@@H]1CCc2cccnc21,1.3
C[C@H]([C@H]1CCOc2nn[nH]c2CC1)[C@H]1CCc2cccnc21,5.7
C[C@H]([C@@H]1CCOc2nn[nH]c2CC1)[C@H]1CCc2cccnc21,5.8
C[C@H]([C@@H]1CCOc2nn[nH]c2CC1)[C@@H]1CCc2cccnc21,0.0